# Computed heats of reaction (gas phase, 298.15 K, machine-learned potential, ±3 kJ/mol)

reaction: type; ΔH (kJ/mol); Gibbs energy of reaction (kJ/mol); log10 K
CC(C)(C)n1nccc1C(N)OC(F)(F)F + chlorine (ClCl) → CC(C)(C)n1nccc1C(N)(Cl)OC(F)(F)F + hydrogen chloride (Cl): chlorination of a saturated carbon; -89; -83; 14.5
CC(C)(C)n1nccc1C(N)OC(F)(F)F + chlorine (ClCl) → CC(C)(C)n1ncc(Cl)c1C(N)OC(F)(F)F + hydrogen chloride (Cl): chlorination of the aromatic ring; -108; -106; 18.6
CC(C)(C)n1nccn1 + chlorine (ClCl) → CC(C)(C)n1ncc(Cl)n1 + hydrogen chloride (Cl): chlorination of the aromatic ring; -110; -108; 19.0
CC(C)(C)n1nccn1 + methane (C) → ethane (CC) + CC(C)n1nccn1: exchange of groups with methane; 22; 16; -2.9
CC(C)(C)n1ncnn1 + chlorine (ClCl) → CC(C)(CCl)n1ncnn1 + hydrogen chloride (Cl): chlorination of a saturated carbon; -112; -110; 19.2
CC(C)(C)n1ncnn1 + chlorine (ClCl) → CC(C)(C)n1nnc(Cl)n1 + hydrogen chloride (Cl): chlorination of the aromatic ring; -107; -105; 18.3
CC(C)(C)n1nnc2ccc(O)cc21 + chlorine (ClCl) → CC(C)(C)n1nnc2ccc(O)c(Cl)c21 + hydrogen chloride (Cl): chlorination of the aromatic ring; -107; -102; 17.8
CC(C)(C)n1nnc2ccc(O)cc21 + chlorine (ClCl) → CC(C)(C)n1nnc2cc(Cl)c(O)cc21 + hydrogen chloride (Cl): chlorination of the aromatic ring; -125; -122; 21.4
CC(C)(C)n1nncc1Cl + methane (C) → ethane (CC) + CC(C)n1nncc1Cl: exchange of groups with methane; 15; 8; -1.4
CC(C)(C)n1nncc1Cl + chlorine (ClCl) → CC(C)(C)n1nnc(Cl)c1Cl + hydrogen chloride (Cl): chlorination of the aromatic ring; -110; -108; 18.9
CC(C)(C=Cc1cnnc(CN)n1)COCc1cccnc1 + water (O) → CC(C)(COCc1cccnc1)CC(O)c1cnnc(CN)n1: addition of water to the C=C bond; -30; 21; -3.6
CC(C)(C=Cc1cnnc(CN)n1)COCc1cccnc1 + water (O) → CC(C)(COCc1cccnc1)C(O)Cc1cnnc(CN)n1: addition of water to the C=C bond; -34; 12; -2.2